# Conformers (computed, isolated molecules, atoms numbered as in the SMILES, hydrogens last, ±0.004 eV)

## COC(CCCO)(OC)C(C)(C)C

| conformer | shape | energy above the lowest (eV) |
| --- | --- | --- |
| 1 | C1-O2-C3-C4 53°; O2-C3-C4-C5 -180°; C3-C4-C5-C6 165°; C4-C5-C6-O7 61°; C5-C6-O7-H23 -180° | 0.000 |
| 2 | C1-O2-C3-C4 54°; O2-C3-C4-C5 -80°; C3-C4-C5-C6 -59°; C4-C5-C6-O7 -39°; C5-C6-O7-H23 75°; hydrogen bond O7-H···O8 2.07 Å | 0.002 |
| 3 | C1-O2-C3-C4 54°; O2-C3-C4-C5 180°; C3-C4-C5-C6 168°; C4-C5-C6-O7 -69°; C5-C6-O7-H23 66° | 0.042 |
| 4 | C1-O2-C3-C4 54°; O2-C3-C4-C5 176°; C3-C4-C5-C6 62°; C4-C5-C6-O7 168°; C5-C6-O7-H23 68° | 0.064 |
| 5 | C1-O2-C3-C4 71°; O2-C3-C4-C5 54°; C3-C4-C5-C6 -159°; C4-C5-C6-O7 -60°; C5-C6-O7-H23 -180° | 0.078 |

## CC(=O)N[C@@H]1CCC(=O)[C@@H](C)C1

| conformer | shape | energy above the lowest (eV) |
| --- | --- | --- |
| 1 | C1-C2-N4-C5 -175°; C2-N4-C5-C6 -76° | 0.000 |
| 2 | C1-C2-N4-C5 178°; C2-N4-C5-C6 -162° | 0.004 |
| 3 | C1-C2-N4-C5 177°; C2-N4-C5-C6 -80° | 0.034 |
| 4 | C1-C2-N4-C5 -178°; C2-N4-C5-C6 61° | 0.126 |
| 5 | C1-C2-N4-C5 10°; C2-N4-C5-C6 -153° | 0.132 |

## CC(=O)N[C@@H]1CCC(=O)[C@H](C)C1

| conformer | shape | energy above the lowest (eV) |
| --- | --- | --- |
| 1 | C1-C2-N4-C5 177°; C2-N4-C5-C6 -78° | 0.000 |
| 2 | C1-C2-N4-C5 -176°; C2-N4-C5-C6 -159° | 0.000 |
| 3 | C1-C2-N4-C5 178°; C2-N4-C5-C6 64° | 0.086 |
| 4 | C1-C2-N4-C5 13°; C2-N4-C5-C6 -153° | 0.136 |
| 5 | C1-C2-N4-C5 -12°; C2-N4-C5-C6 -87° | 0.137 |

## O=C(O)C[C@@H]1CC[C@@H](Oc2ccccc2)C1=O

| conformer | shape | energy above the lowest (eV) |
| --- | --- | --- |
| 1 | O1-C2-O3-H18 1°; O1-C2-C4-C5 9°; C2-C4-C5-C6 64°; C7-C8-O9-C10 -156°; C8-O9-C10-C11 166° | 0.000 |
| 2 | O1-C2-O3-H18 -1°; O1-C2-C4-C5 -8°; C2-C4-C5-C6 -72°; C7-C8-O9-C10 -78°; C8-O9-C10-C11 -2° | 0.095 |
| 3 | O1-C2-O3-H18 -1°; O1-C2-C4-C5 -11°; C2-C4-C5-C6 -73°; C7-C8-O9-C10 -168°; C8-O9-C10-C11 -11° | 0.095 |
| 4 | O1-C2-O3-H18 1°; O1-C2-C4-C5 119°; C2-C4-C5-C6 -63°; C7-C8-O9-C10 -151°; C8-O9-C10-C11 -22° | 0.122 |